Enthalpies of homolysis, calculated (isolated molecules, 298.15 K, ±2 kJ/mol)

**FC1CC1C=CCCl**

bond: radicals formed | enthalpy of homolysis (kJ/mol)
- C-Cl: [CH2]C=CC1CC1F + chlorine atom, [Cl] | 288.7
- C-H: FC1CC1C=C[CH]Cl + hydrogen atom, [H] | 350.7
- C-H: FC1C[C]1C=CCCl + hydrogen atom, [H] | 401.0
- C-C: [CH]=CC1CC1F + [CH2]Cl | 417.0
- C-H: F[C]1CC1C=CCCl + hydrogen atom, [H] | 445.9
- C-H: FC1CC1[C]=CCCl + hydrogen atom, [H] | 450.5
- C-H: FC1CC1C=[C]CCl + hydrogen atom, [H] | 458.5
- C-H: FC1[CH]C1C=CCCl + hydrogen atom, [H] | 462.2
- C-C: FC1[CH]C1 + [CH]=CCCl | 464.3
- C-F: fluorine atom, [F] + ClCC=CC1[CH]C1 | 499.4

**FC1CC1C=Cc1ccc(C(F)(F)F)cc1**

- C-H: FC1C[C]1C=Cc1ccc(C(F)(F)F)cc1 + hydrogen atom, [H] | 382.2
- C-H: FC1CC1C=[C]c1ccc(C(F)(F)F)cc1 + hydrogen atom, [H] | 436.8
- C-H: FC1CC1[C]=Cc1ccc(C(F)(F)F)cc1 + hydrogen atom, [H] | 446.6
- C-H: F[C]1CC1C=Cc1ccc(C(F)(F)F)cc1 + hydrogen atom, [H] | 452.2
- C-H: FC1[CH]C1C=Cc1ccc(C(F)(F)F)cc1 + hydrogen atom, [H] | 456.8
- C-C: FC1[CH]C1 + [CH]=Cc1ccc(C(F)(F)F)cc1 | 461.1
- C-C: FC1CC1C=Cc1cc[c]cc1 + F[C](F)F | 464.6
- C-H: FC1CC1C=Cc1[c]cc(C(F)(F)F)cc1 + hydrogen atom, [H] | 477.2
- C-H: FC1CC1C=Cc1c[c]c(C(F)(F)F)cc1 + hydrogen atom, [H] | 482.5
- C-C: [CH]=CC1CC1F + FC(F)(F)c1cc[c]cc1 | 489.8
- C-F: F[C](F)c1ccc(C=CC2CC2F)cc1 + fluorine atom, [F] | 490.9
- C-F: fluorine atom, [F] + FC(F)(F)c1ccc(C=CC2[CH]C2)cc1 | 501.3